Calculated electron affinities of radicals (gas phase, 298.15 K, ±0.5 kcal/mol):

radical,anion,electron affinity (kcal/mol)
c1n[nH]c2c1[N]CC2,c1n[nH]c2c1[N-]CC2,21.6
O=C([CH]O)NCC1CC1,O=C([CH-]O)NCC1CC1,24.1
N#C[C](O)CC=O,N#C[C-](O)CC=O,33.3
CC1CCCC([O])C1,CC1CCCC([O-])C1,45.2
C1=N[N]C2=C1NCC2,c1n[n-]c2c1NCC2,46.6
[O]CC(=O)NCC1CC1,O=C(C[O-])NCC1CC1,59.9
N#CC(O)[CH]C=O,N#CC(O)[CH-]C=O,67.9
N=C([O])CN,N=C([O-])CN,68.1
O=C(CO)[N]CC1CC1,O=C(CO)[N-]CC1CC1,72.5
N#CC([O])CC=O,N#CC([O-])CC=O,75.6
[O]S(=O)(=O)OCF,O=S(=O)([O-])OCF,117.7